Computed positions (Å), relaxed molecules. Atoms in the order of the SMILES, hydrogens last

Cl1: at (-0.444, -2.254, 3.523)
C2: at (1.142, -2.604, 2.733)
C3: at (1.219, -2.041, 1.374)
C4: at (1.423, -2.659, 0.165)
C5: at (1.455, -1.654, -0.843)
C6: at (1.265, -0.461, -0.201)
O7: at (1.225, 0.806, -0.684)
C8: at (-0.024, 1.356, -0.911)
C9: at (-1.208, 0.654, -0.726)
C10: at (-2.416, 1.299, -0.985)
C11: at (-2.441, 2.618, -1.420)
C12: at (-1.241, 3.303, -1.597)
C13: at (-0.030, 2.677, -1.342)
N14: at (1.134, -0.689, 1.140)
H15: at (1.889, -2.190, 3.405)
H16: at (1.245, -3.683, 2.696)
H17: at (1.546, -3.719, 0.023)
H18: at (1.602, -1.780, -1.901)
H19: at (-1.191, -0.375, -0.396)
H20: at (-3.340, 0.757, -0.844)
H21: at (-3.382, 3.108, -1.618)
H22: at (-1.247, 4.329, -1.936)
H23: at (0.911, 3.190, -1.474)
H24: at (0.906, 0.014, 1.820)

Bonds of each atom but hydrogen, with their lengths:
Cl1: C2 1.806
C2: Cl1 1.806, C3 1.473, H15 1.087, H16 1.085
C3: C2 1.473, C4 1.373, N14 1.375
C4: C3 1.373, C5 1.424, H17 1.077
C5: C4 1.424, C6 1.368, H18 1.076
C6: C5 1.368, O7 1.357, N14 1.367
O7: C6 1.357, C8 1.383
C8: O7 1.383, C9 1.389, C13 1.390
C9: C8 1.389, C10 1.394, H19 1.081
C10: C9 1.394, C11 1.389, H20 1.080
C11: C10 1.389, C12 1.393, H21 1.079
C12: C11 1.393, C13 1.387, H22 1.081
C13: C8 1.390, C12 1.387, H23 1.080
N14: C3 1.375, C6 1.367, H24 1.004

Aromatic bonds: C3:C4, C3:N14, C4:C5, C5:C6, C6:N14, C8:C9, C8:C13, C9:C10, C10:C11, C11:C12, C12:C13

SMILES: ClCc1ccc(Oc2ccccc2)[nH]1

---

C1: at (-1.069, 1.682, 1.090)
C2: at (-0.288, 0.421, 1.524)
C3: at (-0.217, 0.023, 0.039)
N4: at (1.025, -0.551, -0.428)
C5: at (0.910, -1.270, -1.695)
C6: at (1.047, -2.013, -0.421)
C7: at (-0.484, 1.494, -0.328)
H8: at (-2.144, 1.510, 1.103)
H9: at (-0.853, 2.613, 1.606)
H10: at (-0.756, -0.271, 2.219)
H11: at (0.710, 0.678, 1.876)
H12: at (-1.079, -0.603, -0.233)
H13: at (1.756, -1.178, -2.360)
H14: at (-0.063, -1.278, -2.172)
H15: at (1.993, -2.462, -0.157)
H16: at (0.166, -2.517, -0.042)
H17: at (0.465, 2.017, -0.435)
H18: at (-1.118, 1.704, -1.187)

Bonds of each atom but hydrogen, with their lengths:
C1: C2 1.545, C7 1.545, H8 1.089, H9 1.086
C2: C1 1.545, C3 1.539, H10 1.087, H11 1.089
C3: C2 1.539, N4 1.446, C7 1.539, H12 1.100
N4: C3 1.446, C5 1.461, C6 1.462
C5: N4 1.461, C6 1.481, H13 1.080, H14 1.084
C6: N4 1.462, C5 1.481, H15 1.080, H16 1.083
C7: C1 1.545, C3 1.539, H17 1.089, H18 1.088

SMILES: C1CC(N2CC2)C1

---

C1: at (-0.105, 0.463, 1.209)
C2: at (-0.254, -0.722, 1.060)
O3: at (-0.385, -2.018, 0.944)
C4: at (-1.267, -2.490, -0.026)
C5: at (-1.380, -3.871, -0.100)
C6: at (-2.237, -4.422, -1.041)
C7: at (-2.967, -3.600, -1.896)
C8: at (-2.836, -2.221, -1.803)
C9: at (-1.980, -1.649, -0.863)
C10: at (0.076, 1.901, 1.393)
C11: at (1.389, 2.453, 0.884)
C12: at (2.368, 1.665, 0.299)
C13: at (3.545, 2.267, -0.139)
N14: at (3.801, 3.571, -0.036)
C15: at (2.850, 4.321, 0.530)
C16: at (1.646, 3.817, 0.999)
H17: at (-0.800, -4.486, 0.572)
H18: at (-2.333, -5.496, -1.108)
H19: at (-3.634, -4.033, -2.627)
H20: at (-3.398, -1.575, -2.462)
H21: at (-1.868, -0.579, -0.781)
H22: at (-0.740, 2.428, 0.894)
H23: at (-0.016, 2.143, 2.454)
H24: at (2.222, 0.600, 0.183)
H25: at (4.321, 1.667, -0.596)
H26: at (3.064, 5.380, 0.610)
H27: at (0.920, 4.482, 1.449)

Bonds of each atom but hydrogen, with their lengths:
C1: C2 1.204, C10 1.461
C2: C1 1.204, O3 1.308
O3: C2 1.308, C4 1.393
C4: O3 1.393, C5 1.388, C9 1.384
C5: C4 1.388, C6 1.387, H17 1.080
C6: C5 1.387, C7 1.393, H18 1.080
C7: C6 1.393, C8 1.388, H19 1.080
C8: C7 1.388, C9 1.394, H20 1.080
C9: C4 1.384, C8 1.394, H21 1.079
C10: C1 1.461, C11 1.513, H22 1.092, H23 1.092
C11: C10 1.513, C12 1.386, C16 1.393
C12: C11 1.386, C13 1.393, H24 1.081
C13: C12 1.393, N14 1.333, H25 1.082
N14: C13 1.333, C15 1.337
C15: N14 1.337, C16 1.387, H26 1.083
C16: C11 1.393, C15 1.387, H27 1.082

Triple bond: C1#C2
Aromatic bonds: C4:C5, C4:C9, C5:C6, C6:C7, C7:C8, C8:C9, C11:C12, C11:C16, C12:C13, C13:N14, N14:C15, C15:C16

SMILES: C(#COc1ccccc1)Cc1ccncc1

---

O1: at (0.898, -1.534, 2.019)
C2: at (0.218, -0.900, 1.254)
N3: at (-0.981, -0.248, 1.375)
C4: at (-0.916, 0.367, 0.055)
C5: at (-2.075, -0.008, -0.837)
F6: at (-3.222, 0.485, -0.352)
F7: at (-2.225, -1.328, -0.949)
F8: at (-1.902, 0.491, -2.062)
C9: at (0.406, -0.404, -0.180)
B10: at (1.771, 0.371, -0.379)
O11: at (1.817, 1.428, -1.226)
O12: at (2.879, -0.024, 0.295)
H13: at (-1.539, -0.028, 2.184)
H14: at (-0.827, 1.452, 0.055)
H15: at (0.312, -1.210, -0.908)
H16: at (2.694, 1.816, -1.272)
H17: at (2.694, -0.725, 0.931)

Bonds of each atom but hydrogen, with their lengths:
O1: C2 1.204
C2: O1 1.204, N3 1.370, C9 1.529
N3: C2 1.370, C4 1.458, H13 1.007
C4: N3 1.458, C5 1.510, C9 1.548, H14 1.089
C5: C4 1.510, F6 1.339, F7 1.333, F8 1.334
F6: C5 1.339
F7: C5 1.333
F8: C5 1.334
C9: C2 1.529, C4 1.548, B10 1.582, H15 1.090
B10: C9 1.582, O11 1.355, O12 1.356
O11: B10 1.355, H16 0.960
O12: B10 1.356, H17 0.964

Double bond: O1=C2

SMILES: O=C1N[C@H](C(F)(F)F)[C@H]1B(O)O

---

C1: at (-0.083, 4.090, -0.802)
C2: at (0.191, 2.669, -0.381)
O3: at (1.256, 2.135, -0.608)
C4: at (-0.949, 1.941, 0.305)
C5: at (-1.837, 1.315, -0.798)
C6: at (-1.174, -0.033, -1.050)
C7: at (-0.853, -0.538, 0.363)
C8: at (0.182, -1.629, 0.402)
C9: at (-0.142, -2.909, 0.845)
C10: at (0.806, -3.927, 0.871)
C11: at (2.096, -3.653, 0.445)
Cl12: at (3.291, -4.909, 0.476)
C13: at (2.448, -2.386, -0.004)
C14: at (1.491, -1.382, -0.022)
C15: at (-0.466, 0.744, 1.143)
H16: at (-0.091, 4.721, 0.089)
H17: at (-1.065, 4.177, -1.265)
H18: at (0.690, 4.437, -1.481)
H19: at (-1.515, 2.666, 0.890)
H20: at (-1.913, 1.936, -1.692)
H21: at (-2.846, 1.172, -0.408)
H22: at (-0.247, 0.105, -1.608)
H23: at (-1.804, -0.726, -1.607)
H24: at (-1.778, -0.936, 0.790)
H25: at (-1.151, -3.119, 1.176)
H26: at (0.550, -4.918, 1.215)
H27: at (3.460, -2.194, -0.329)
H28: at (1.766, -0.391, -0.363)
H29: at (-0.924, 0.746, 2.131)
H30: at (0.612, 0.797, 1.277)

Bonds of each atom but hydrogen, with their lengths:
C1: C2 1.507, H16 1.092, H17 1.089, H18 1.086
C2: C1 1.507, O3 1.213, C4 1.517
O3: C2 1.213
C4: C2 1.517, C5 1.548, C15 1.539, H19 1.090
C5: C4 1.548, C6 1.523, H20 1.091, H21 1.091
C6: C5 1.523, C7 1.534, H22 1.091, H23 1.090
C7: C6 1.534, C8 1.504, C15 1.550, H24 1.094
C8: C7 1.504, C9 1.393, C14 1.398
C9: C8 1.393, C10 1.391, H25 1.082
C10: C9 1.391, C11 1.386, H26 1.080
C11: C10 1.386, Cl12 1.734, C13 1.390
Cl12: C11 1.734
C13: C11 1.390, C14 1.387, H27 1.080
C14: C8 1.398, C13 1.387, H28 1.084
C15: C4 1.539, C7 1.550, H29 1.089, H30 1.088

Double bond: C2=O3
Aromatic bonds: C8:C9, C8:C14, C9:C10, C10:C11, C11:C13, C13:C14

SMILES: CC(=O)[C@H]1CC[C@@H](c2ccc(Cl)cc2)C1

---

N1: at (1.321, -5.486, -2.507)
C2: at (1.226, -4.395, -2.128)
C3: at (1.105, -3.044, -1.662)
C4: at (1.881, -2.602, -0.593)
C5: at (1.758, -1.295, -0.138)
C6: at (0.864, -0.413, -0.745)
C7: at (0.681, 1.020, -0.295)
C8: at (1.799, 1.552, 0.609)
O9: at (1.814, 0.970, 1.900)
C10: at (-0.663, 1.246, 0.371)
C11: at (-1.325, 2.462, 0.201)
C12: at (-2.526, 2.717, 0.853)
C13: at (-3.081, 1.756, 1.691)
C14: at (-2.429, 0.541, 1.869)
C15: at (-1.229, 0.286, 1.212)
C16: at (0.090, -0.872, -1.816)
C17: at (0.203, -2.172, -2.278)
H18: at (2.573, -3.283, -0.119)
H19: at (2.348, -0.967, 0.705)
H20: at (0.704, 1.643, -1.194)
H21: at (2.770, 1.332, 0.168)
H22: at (1.695, 2.638, 0.680)
H23: at (0.960, 1.137, 2.307)
H24: at (-0.898, 3.214, -0.452)
H25: at (-3.028, 3.662, 0.704)
H26: at (-4.016, 1.950, 2.196)
H27: at (-2.855, -0.212, 2.515)
H28: at (-0.734, -0.668, 1.342)
H29: at (-0.613, -0.198, -2.289)
H30: at (-0.396, -2.518, -3.107)

Bonds of each atom but hydrogen, with their lengths:
N1: C2 1.159
C2: N1 1.159, C3 1.434
C3: C2 1.434, C4 1.393, C17 1.398
C4: C3 1.393, C5 1.389, H18 1.080
C5: C4 1.389, C6 1.395, H19 1.080
C6: C5 1.395, C7 1.513, C16 1.399
C7: C6 1.513, C8 1.533, C10 1.517, H20 1.094
C8: C7 1.533, O9 1.416, H21 1.089, H22 1.093
O9: C8 1.416, H23 0.961
C10: C7 1.517, C11 1.395, C15 1.396
C11: C10 1.395, C12 1.390, H24 1.084
C12: C11 1.390, C13 1.391, H25 1.080
C13: C12 1.391, C14 1.390, H26 1.080
C14: C13 1.390, C15 1.392, H27 1.080
C15: C10 1.396, C14 1.392, H28 1.083
C16: C6 1.399, C17 1.384, H29 1.083
C17: C3 1.398, C16 1.384, H30 1.080

Triple bond: N1#C2
Aromatic bonds: C3:C4, C3:C17, C4:C5, C5:C6, C6:C16, C10:C11, C10:C15, C11:C12, C12:C13, C13:C14, C14:C15, C16:C17

SMILES: N#Cc1ccc([C@H](CO)c2ccccc2)cc1

---

C1: at (3.878, -0.314, -6.307)
C2: at (3.449, 0.343, -5.021)
O3: at (4.236, 0.885, -4.280)
C4: at (1.959, 0.299, -4.721)
C5: at (1.621, 0.687, -3.323)
C6: at (0.815, -0.030, -2.526)
C7: at (0.484, 0.352, -1.172)
C8: at (-0.337, -0.360, -0.374)
C9: at (-0.667, 0.025, 0.975)
C10: at (-1.496, -0.688, 1.763)
C11: at (-1.880, -0.369, 3.135)
C12: at (-2.775, -1.220, 3.797)
C13: at (-3.178, -0.971, 5.099)
C14: at (-2.687, 0.149, 5.770)
C15: at (-3.099, 0.419, 7.115)
N16: at (-3.433, 0.639, 8.203)
C17: at (-1.792, 1.010, 5.126)
C18: at (-1.396, 0.749, 3.827)
H19: at (3.766, -1.394, -6.211)
H20: at (3.241, 0.004, -7.132)
H21: at (4.916, -0.076, -6.518)
H22: at (1.572, -0.692, -4.963)
H23: at (1.493, 0.987, -5.437)
H24: at (2.074, 1.597, -2.947)
H25: at (0.375, -0.950, -2.899)
H26: at (0.931, 1.265, -0.793)
H27: at (-0.784, -1.272, -0.755)
H28: at (-0.211, 0.937, 1.344)
H29: at (-1.935, -1.592, 1.354)
H30: at (-3.156, -2.088, 3.278)
H31: at (-3.870, -1.634, 5.597)
H32: at (-1.414, 1.874, 5.651)
H33: at (-0.701, 1.425, 3.348)

Bonds of each atom but hydrogen, with their lengths:
C1: C2 1.506, H19 1.090, H20 1.090, H21 1.086
C2: C1 1.506, O3 1.209, C4 1.521
O3: C2 1.209
C4: C2 1.521, C5 1.490, H22 1.091, H23 1.097
C5: C4 1.490, C6 1.341, H24 1.084
C6: C5 1.341, C7 1.445, H25 1.086
C7: C6 1.445, C8 1.348, H26 1.085
C8: C7 1.348, C9 1.441, H27 1.085
C9: C8 1.441, C10 1.348, H28 1.084
C10: C9 1.348, C11 1.460, H29 1.085
C11: C10 1.460, C12 1.401, C18 1.401
C12: C11 1.401, C13 1.386, H30 1.081
C13: C12 1.386, C14 1.395, H31 1.080
C14: C13 1.395, C15 1.432, C17 1.399
C15: C14 1.432, N16 1.159
N16: C15 1.159
C17: C14 1.399, C18 1.383, H32 1.079
C18: C11 1.401, C17 1.383, H33 1.081

Double bonds: C2=O3, C5=C6, C7=C8, C9=C10
Triple bond: C15#N16
Aromatic bonds: C11:C12, C11:C18, C12:C13, C13:C14, C14:C17, C17:C18

SMILES: CC(=O)C/C=C/C=C/C=C/c1ccc(C#N)cc1